**Isomers (calculated, gas phase, 298.15 K)**

C5H7FO4 (±0.02 eV)

isomer,relative enthalpy (eV)
CC(=O)OOC(=O)CCF,2.552
O=C(O)COC(=O)CCF,0.000

C9H9FO (±0.009 eV)

isomer,relative enthalpy (eV)
F/C=C(\c1ccco1)C1CC1,0.003
F/C=C(/c1ccco1)C1CC1,0.000

C13H12F3NO (±0.012 eV)

isomer,relative enthalpy (eV)
O=C1N[C@H](c2ccc(C(F)(F)F)cc2)[C@H]1C1CC1,0.000
O=C1N[C@H](c2ccc(C(F)(F)F)cc2)[C@@H]1C1CC1,0.012

C11H11F2N (±0.01 eV)

isomer,relative enthalpy (eV)
FC(F)/N=C\C=C\Cc1ccccc1,0.139
FC(F)/N=C\C=C/Cc1ccccc1,0.263
FC(F)/N=C/C=C\Cc1ccccc1,0.094
FC(F)/N=C/C=C/Cc1ccccc1,0.000

C15H18O2 (±0.012 eV)

isomer,relative enthalpy (eV)
O=C(/C=C(/O)C1CCC1)CCc1ccccc1,0.460
O=C(/C=C(\O)C1CCC1)CCc1ccccc1,0.000

C6H10N2O2 (±0.009 eV)

isomer,relative enthalpy (eV)
CC[C@H]1C(=O)N[C@@H]1C(N)=O,0.000
CC[C@H]1C(=O)N[C@H]1C(N)=O,0.027

C9H9ClO2S (±0.01 eV)

isomer,relative enthalpy (eV)
O=C1OC[C@H](CCl)[C@@H]1c1cccs1,0.008
O=C1OC[C@H](CCl)[C@H]1c1cccs1,0.000

C10H10 (±0.009 eV)

isomer,relative enthalpy (eV)
C#C/C=C(\CC#C)C1CC1,0.000
C#C/C=C(/CC#C)C1CC1,0.035